**Geometry and vibrations of COc1cccc(Cc2ccccc2)c1S, C14H14OS, computed (isolated molecules, Å, at the energy minimum)**

Harmonic vibrations (cm^-1): 22, 35, 63, 73, 120, 168, 202, 214, 236, 249, 255, 300, 333, 338, 406, 411, 485, 501, 512, 554, 565, 622, 629, 669, 712, 726, 758, 775, 785, 838, 860, 883, 883, 932, 946, 978, 982, 988, 1005, 1020, 1050, 1080, 1100, 1120, 1144, 1172, 1183, 1193, 1199, 1211, 1214, 1238, 1276, 1297, 1319, 1335, 1356, 1363, 1473, 1478, 1484, 1488, 1506, 1509, 1519, 1535, 1622, 1633, 1638, 1655, 2732, 3018, 3027, 3056, 3098, 3158, 3170, 3171, 3186, 3190, 3195, 3206, 3207, 3222
Zero-point energy: 6.575 eV
Entropy at 298.15 K (vibrations below 60 cm^-1 counted as 60): 506.1 J/(mol K)
Rotational constants (GHz): 1.135, 0.241, 0.214

30
COc1cccc(Cc2ccccc2)c1S C14H14OS
H 4.0667 -2.8580 1.7260
C 0.0076 -0.1774 0.4705
H -2.9692 0.0111 -1.1459
H 2.1661 -0.9827 -2.0188
O 2.0771 -2.5867 2.2484
H -3.7312 1.3730 -3.0588
C -3.0222 1.7846 -2.3541
H -0.9431 1.3311 1.6363
H 0.5736 -1.8879 3.6064
C 0.5263 -1.0001 1.4763
C -1.2062 2.8285 -0.5340
H 3.0805 -2.4316 -0.2576
C -1.6814 1.5306 -0.3546
H 0.2114 0.4540 -1.5672
H 2.9553 -4.1511 1.2078
C 2.2261 -1.8082 -0.0454
H 3.3658 -3.9644 2.9271
H -0.4978 3.2363 0.1761
H -1.2558 4.6055 -1.7335
C 1.7065 -0.9867 -1.0408
C 0.6092 -0.1795 -0.7877
C -1.6315 3.5994 -1.6106
C -2.5944 1.0185 -1.2756
C -2.5403 3.0782 -2.5250
H -2.8736 3.6760 -3.3613
H -2.0042 0.0380 1.1343
S -0.2464 -0.9865 3.0607
C 3.1820 -3.4347 1.9985
C 1.6376 -1.8163 1.2136
C -1.1942 0.6868 0.7887